Conformers, calculated (gas phase, atoms numbered as in the SMILES, hydrogens last, machine-learned potential, ±0.4 kJ/mol)

O[C@H](CF)[C@@H](O)CF:

conformer	shape	energy above the lowest (kJ/mol)
1	H9-O1-C2-C3 -50°; O1-C2-C3-F4 58°; O1-C2-C5-O6 180°; C2-C5-O6-H14 171°; C2-C5-C7-F8 -177°	0.0
2	H9-O1-C2-C3 -58°; O1-C2-C3-F4 64°; O1-C2-C5-O6 -55°; C2-C5-O6-H14 41°; C2-C5-C7-F8 70°; hydrogen bond O6-H···O1 2.15 Å	3.0
3	H9-O1-C2-C3 175°; O1-C2-C3-F4 -66°; O1-C2-C5-O6 -59°; C2-C5-O6-H14 166°; C2-C5-C7-F8 -168°; hydrogen bond O1-H···O6 2.24 Å	4.5
4	H9-O1-C2-C3 85°; O1-C2-C3-F4 -69°; O1-C2-C5-O6 54°; C2-C5-O6-H14 65°; C2-C5-C7-F8 -69°; hydrogen bond O1-H···O6 2.24 Å	6.3
5	H9-O1-C2-C3 178°; O1-C2-C3-F4 75°; O1-C2-C5-O6 -58°; C2-C5-O6-H14 169°; C2-C5-C7-F8 -174°	9.1

O[C@@H](CF)[C@@H](O)CS:

conformer	shape	energy above the lowest (kJ/mol)
1	H9-O1-C2-C3 -81°; O1-C2-C3-F4 -174°; O1-C2-C5-O6 -53°; C2-C5-O6-H14 165°; C2-C5-C7-S8 -172°; hydrogen bond O1-H···O6 2.15 Å	0.0
2	H9-O1-C2-C3 -163°; O1-C2-C3-F4 -164°; O1-C2-C5-O6 55°; C2-C5-O6-H14 81°; C2-C5-C7-S8 -67°; hydrogen bond O1-H···O6 2.18 Å	4.0
3	H9-O1-C2-C3 46°; O1-C2-C3-F4 -57°; O1-C2-C5-O6 -56°; C2-C5-O6-H14 47°; C2-C5-C7-S8 175°; hydrogen bond O6-H···O1 2.22 Å	5.1
4	H9-O1-C2-C3 -51°; O1-C2-C3-F4 64°; O1-C2-C5-O6 57°; C2-C5-O6-H14 -41°; C2-C5-C7-S8 -54°; hydrogen bond O6-H···O1 2.22 Å	5.7
5	H9-O1-C2-C3 59°; O1-C2-C3-F4 -57°; O1-C2-C5-O6 59°; C2-C5-O6-H14 -45°; C2-C5-C7-S8 -55°; hydrogen bond O6-H···O1 2.20 Å	6.3

O[C@H](CF)[C@@H](O)C[SiH3]:

conformer	shape	energy above the lowest (kJ/mol)
1	H9-O1-C2-C3 -47°; O1-C2-C3-F4 55°; O1-C2-C5-O6 58°; C2-C5-O6-H14 -51°; C2-C5-C7-Si8 -178°	0.0
2	H9-O1-C2-C3 92°; O1-C2-C3-F4 -75°; O1-C2-C5-O6 48°; C2-C5-O6-H14 67°; C2-C5-C7-Si8 62°; hydrogen bond O1-H···O6 2.11 Å	2.8
3	H9-O1-C2-C3 -47°; O1-C2-C3-F4 56°; O1-C2-C5-O6 58°; C2-C5-O6-H14 -49°; C2-C5-C7-Si8 -98°	4.9
4	H9-O1-C2-C3 -49°; O1-C2-C3-F4 56°; O1-C2-C5-O6 176°; C2-C5-O6-H14 173°; C2-C5-C7-Si8 173°	5.8
5	H9-O1-C2-C3 -55°; O1-C2-C3-F4 64°; O1-C2-C5-O6 -58°; C2-C5-O6-H14 50°; C2-C5-C7-Si8 -57°	6.0

O[C@@H](CF)[C@@H](O)Cc1ccccc1:

conformer	shape	energy above the lowest (kJ/mol)
1	H14-O1-C2-C3 47°; O1-C2-C3-F4 -57°; O1-C2-C5-O6 -60°; C2-C5-O6-H19 52°; C2-C5-C7-C8 63°	0.0
2	H14-O1-C2-C3 -81°; O1-C2-C3-F4 -174°; O1-C2-C5-O6 -53°; C2-C5-O6-H19 172°; C2-C5-C7-C8 -176°; hydrogen bond O1-H···O6 2.14 Å	0.4
3	H14-O1-C2-C3 -164°; O1-C2-C3-F4 -165°; O1-C2-C5-O6 54°; C2-C5-O6-H19 -179°; C2-C5-C7-C8 -177°; hydrogen bond O1-H···O6 2.12 Å	4.5
4	H14-O1-C2-C3 59°; O1-C2-C3-F4 -57°; O1-C2-C5-O6 56°; C2-C5-O6-H19 -45°; C2-C5-C7-C8 -48°; hydrogen bond O6-H···O1 2.16 Å	5.4
5	H14-O1-C2-C3 -80°; O1-C2-C3-F4 -174°; O1-C2-C5-O6 -55°; C2-C5-O6-H19 173°; C2-C5-C7-C8 67°; hydrogen bond O1-H···O6 2.18 Å	6.2

O[C@H](CF)[C@@H](O)Cc1ccccc1:

conformer	shape	energy above the lowest (kJ/mol)
1	H14-O1-C2-C3 -48°; O1-C2-C3-F4 56°; O1-C2-C5-O6 176°; C2-C5-O6-H19 173°; C2-C5-C7-C8 179°	0.0
2	H14-O1-C2-C3 44°; O1-C2-C3-F4 -56°; O1-C2-C5-O6 -175°; C2-C5-O6-H19 79°; C2-C5-C7-C8 -64°	1.6
3	H14-O1-C2-C3 45°; O1-C2-C3-F4 -57°; O1-C2-C5-O6 -179°; C2-C5-O6-H19 174°; C2-C5-C7-C8 -180°	1.7
4	H14-O1-C2-C3 -48°; O1-C2-C3-F4 55°; O1-C2-C5-O6 58°; C2-C5-O6-H19 -49°; C2-C5-C7-C8 59°; hydrogen bond O6-H···O1 2.23 Å	2.1
5	H14-O1-C2-C3 172°; O1-C2-C3-F4 -176°; O1-C2-C5-O6 -56°; C2-C5-O6-H19 174°; C2-C5-C7-C8 -174°; hydrogen bond O1-H···O6 2.20 Å	2.6

O[C@@H](COC(F)(F)F)[C@@H](O)C1CC1:

conformer	shape	energy above the lowest (kJ/mol)
1	H14-O1-C2-C3 -81°; O1-C2-C3-O4 -174°; C2-C3-O4-C5 179°; C3-O4-C5-F6 60°; O1-C2-C9-O10 -55°; hydrogen bond O1-H···O10 2.17 Å	0.0
2	H14-O1-C2-C3 60°; O1-C2-C3-O4 -60°; C2-C3-O4-C5 178°; C3-O4-C5-F6 -60°; O1-C2-C9-O10 57°; hydrogen bond O10-H···O1 2.18 Å	1.6
3	H14-O1-C2-C3 -51°; O1-C2-C3-O4 61°; C2-C3-O4-C5 -179°; C3-O4-C5-F6 179°; O1-C2-C9-O10 53°; hydrogen bond O10-H···O1 2.19 Å	2.1
4	H14-O1-C2-C3 50°; O1-C2-C3-O4 -60°; C2-C3-O4-C5 178°; C3-O4-C5-F6 60°; O1-C2-C9-O10 -58°	2.5
5	H14-O1-C2-C3 60°; O1-C2-C3-O4 -59°; C2-C3-O4-C5 -179°; C3-O4-C5-F6 -59°; O1-C2-C9-O10 56°; hydrogen bond O10-H···O1 2.16 Å	3.6